A distorted molecule, computed positions (Å), relaxed positions (Å), forces (eV/Å, ±0.009) and work on the way back, half of force times distance (eV). Atoms in the order of the SMILES, hydrogens last

**O=C(CC1CCC1)/N=C/Br**

atom x y z x0 y0 z0 Fx Fy Fz work
O1 0.783 -1.553 -1.614 0.772 -1.496 -1.574 -2.828 0.999 1.673 0.077
C2 -0.357 -1.396 -1.105 -0.332 -1.383 -1.103 2.587 -0.049 -1.977 0.030
C3 -0.932 -0.099 -0.485 -0.882 -0.129 -0.485 1.105 -1.684 -1.584 0.053
C4 0.157 0.876 -0.231 0.167 0.934 -0.272 -0.302 2.755 -0.990 0.099
C5 1.184 0.701 0.885 1.245 0.708 0.812 3.534 0.326 -3.117 0.223
C6 1.108 2.182 1.223 1.143 2.211 1.158 1.142 1.581 -2.209 0.115
C7 -0.271 2.227 0.502 -0.242 2.224 0.472 2.465 0.189 -1.942 0.065
N8 -1.290 -2.462 -1.220 -1.290 -2.446 -1.147 0.187 0.022 1.221 0.045
C9 -0.845 -3.530 -0.709 -0.876 -3.565 -0.761 -3.299 0.060 -1.889 0.099
Br10 -1.991 -5.054 -0.753 -1.985 -5.085 -0.802 0.384 0.150 0.159 -0.005
H11 -1.731 0.202 -1.186 -1.684 0.221 -1.143 0.379 0.220 0.389 0.019
H12 -1.366 -0.389 0.427 -1.370 -0.399 0.456 -0.949 -0.380 1.223 0.022
H13 0.637 1.173 -1.209 0.649 1.177 -1.218 -0.259 -0.417 1.083 -0.007
H14 0.846 0.081 1.609 0.851 0.092 1.624 -1.126 -1.840 2.466 0.006
H15 2.219 0.294 0.518 2.205 0.310 0.495 -1.823 0.692 0.790 0.009
H16 1.870 2.801 0.602 1.868 2.794 0.595 -1.115 -1.192 0.925 0.002
H17 1.210 2.546 2.223 1.192 2.497 2.205 -0.212 -0.086 0.701 -0.002
H18 -0.538 3.100 -0.101 -0.516 3.093 -0.123 0.279 -0.160 -0.063 0.004
H19 -0.995 2.117 1.201 -1.036 2.020 1.192 -2.487 -0.802 2.016 0.081
H20 0.120 -3.728 -0.434 0.121 -3.778 -0.383 2.335 -0.384 1.123 0.039

Sum of the work: 0.973 eV. Energy above the relaxed shape: 0.975 eV